# Enthalpies of homolysis (calculated, isolated molecules, 298.15 K, some bonds left out, from a machine-learned potential, ±0.02 eV)

## COC(CS)N=O

bond  radicals formed       enthalpy of homolysis (eV)
C-H   [CH2]OC(CS)N=O + [H]  4.241
C-H   COC([CH]S)N=O + [H]   3.939
S-H   COC(C[S])N=O + [H]    3.816
C-H   CO[C](CS)N=O + [H]    2.950
C-O   C[O] + O=N[CH]CS      2.503
C-C   CO[CH]N=O + [CH2]S    2.359
C-N   CO[CH]CS + [N]=O      1.535

## C=CC1CC1CC#N

bond  radicals formed         enthalpy of homolysis (eV)
C-C   [CH2]C1CC1C=C + [C]#N   5.055
C-H   [CH]=CC1CC1CC#N + [H]   4.818
C-C   [CH]=C + N#CCC1[CH]C1   4.765
C-H   C=CC1[CH]C1CC#N + [H]   4.730
C-H   C=CC1C[C]1CC#N + [H]    4.659
C-H   C=[C]C1CC1CC#N + [H]    4.627
C-H   C=C[C]1CC1CC#N + [H]    4.133
C-C   C=CC1[CH]C1 + [CH2]C#N  3.940
C-H   C=CC1CC1[CH]C#N + [H]   3.854